# Geometry, calculated (gas phase, Å, at the energy minimum)

41
C14H18N6O2S
N -1.7360 -3.0129 0.5332
H 0.6880 2.5015 -2.1061
H -1.6515 1.0506 -3.3495
H -2.2257 0.2346 -1.0440
H 1.1492 -1.3525 -2.5664
H -0.5954 -1.1429 -2.4056
C 1.6981 1.3023 1.2482
H -0.4442 -1.4473 0.7589
H -0.1463 -0.3471 -4.6935
C -0.4658 -2.9285 2.3349
H -0.2268 2.2291 3.6333
C -0.0918 1.7469 -2.0213
C 0.4235 1.6424 3.0041
H -0.5822 2.2293 -4.1028
H 1.2578 0.5636 -4.1295
N 0.9516 2.1776 1.8587
H -1.2841 -4.8338 3.1118
H 2.2991 -0.3659 -0.9295
N -0.8018 -2.3052 1.1846
H -0.5413 -2.1964 4.9722
C 0.5165 0.4287 -1.4625
C 2.3001 1.5165 -0.1133
H 2.0104 2.5178 -0.4288
S 1.8232 -0.2349 2.0240
C 0.3458 -0.6163 -2.5723
H 3.3884 1.4943 -0.0517
H -2.0156 2.6346 -1.4694
O 0.4904 -2.4349 3.1732
O -0.2929 0.0927 -0.3036
N 1.9047 0.5445 -1.1238
N 0.1438 -0.4007 4.2747
C -1.1643 2.1365 -1.0073
C -0.0105 -1.6494 4.2035
C -0.6119 1.3825 -3.4190
H -0.7516 2.7797 -0.2309
C -1.2408 -4.0555 2.3732
H -1.9575 0.8551 0.5976
N -2.0082 -4.0694 1.2498
C 0.7264 0.3325 3.2501
C 0.2638 0.2088 -3.8524
C -1.5346 0.7914 -0.4030
SMILES: C(=N/c1cnc(CN[C@]23CCC[C@H]2CCO3)s1)/Oc1cnn[nH]1

41
C14H18N6O2S
H 0.7471 -3.5038 4.3919
C 2.6053 -3.2066 1.8658
H -2.2562 1.5147 -2.3798
C 0.3208 -2.9018 1.0862
N -1.0138 0.3101 -1.1416
H 1.0155 -4.7938 3.2238
N -0.8189 3.8367 -1.9975
O 1.1688 -3.4124 0.0425
C -0.6020 2.5677 -1.4778
H 1.5132 -1.0450 -0.3394
N -2.1507 5.6291 -3.4915
C -1.3871 1.4851 -1.7421
S 0.6793 2.0914 -0.3987
H 3.1902 -3.7389 2.6148
H -1.3894 -2.9164 3.2738
C -0.8934 -3.8349 2.9562
H -0.8709 8.5718 -3.3607
C -1.4129 7.6569 -3.5055
H -1.4354 -4.6784 3.3804
H -0.5126 -4.8748 1.1046
C -0.8103 -3.8777 1.4337
H 0.8278 4.7274 -1.0429
C 1.2143 -2.8203 2.3607
C 0.0484 0.4752 -0.4152
C -0.0385 4.7874 -1.6955
H -1.7392 -3.6162 0.9292
O -0.1705 6.0463 -2.1511
H 2.0021 -5.0807 0.9511
H 1.1808 -1.8110 2.7676
N -2.5159 7.5711 -4.2944
N -0.2386 -1.6357 0.7062
N -2.9634 6.3479 -4.2869
H 3.1657 -2.3263 1.5494
C 0.5801 -3.7992 3.3572
H 1.2345 -0.2296 1.2010
C -1.1772 6.4114 -2.9891
H 3.0737 -4.1214 -0.0854
H -2.2833 4.6478 -3.3152
C 0.7368 -0.6333 0.3170
H -0.8989 -1.7574 -0.0527
C 2.2746 -4.0624 0.6498
SMILES: C(=N\c1cnc(CN[C@]23CCC[C@H]2CCO3)s1)/Oc1cnn[nH]1

25
C12H8N4O
O 2.4214 -3.7066 0.4378
C -2.6968 0.7967 1.3034
C 0.5845 1.6887 -0.9680
C 3.7959 -4.1333 -1.1564
C 1.4090 -1.6288 -0.1010
C 0.3579 0.3668 -0.4861
C -2.2220 3.4125 0.3940
N 1.3086 -0.6030 -0.8567
H -4.4440 1.6070 2.2067
N 3.3495 -4.6234 -0.0251
N -0.2179 2.6822 -0.6959
C -1.5469 1.0675 0.5277
H 0.8174 -1.7542 0.8054
C -1.3101 2.3853 0.0681
H -2.8578 -0.2172 1.6403
H -4.0271 3.9126 1.4054
H -2.0164 4.4084 0.0290
H 1.4570 1.8798 -1.5789
N -0.6859 0.0530 0.2374
H 4.5392 -4.6893 -1.7019
H 3.3476 -2.2616 -2.3306
C -3.5663 1.8117 1.6105
C 3.1911 -2.8966 -1.4795
C 2.3402 -2.6862 -0.4390
C -3.3281 3.1281 1.1535
SMILES: C(=N\c1cnc2ccccc2n1)/c1ccno1

22
C9H5N7O
C 0.1327 2.0889 3.6237
N -0.3284 0.9724 -0.1414
N 1.2675 2.0011 2.9633
C 1.1354 1.6195 1.6856
N 0.7236 0.5528 -2.2035
N -1.1150 1.8264 3.1566
N -1.2536 1.4642 1.9118
C 2.0706 1.1228 -0.3032
O -0.5953 -2.6844 -2.7976
N -1.2790 -3.6760 -2.1249
C 0.7602 0.8490 -0.8467
H 0.1712 2.3959 4.6586
C 0.1345 -0.4678 -2.6929
C -0.1390 1.3638 1.1508
C -0.5582 -1.5690 -2.0289
C -1.2228 -1.7985 -0.8616
H 2.9303 1.0164 -0.9526
H -2.2159 -3.7387 -0.2931
C -1.6481 -3.1434 -0.9875
H 0.1845 -0.5806 -3.7720
H -1.4232 -1.1015 -0.0721
N 2.2677 1.4868 0.9278
SMILES: C(=N/c1cnc2ncnnc2n1)/c1ccno1

33
C12H13N5O2S
H 1.7032 2.5093 2.9212
C 0.7874 -2.9046 2.2620
C -2.1250 1.9723 -1.6574
C 2.1354 -2.8481 1.5702
N -0.8864 2.2479 -1.5737
N -4.1788 1.8142 -4.5286
H 0.7476 4.0335 -0.7769
C 1.1408 2.4040 2.0031
H 0.2292 -3.7901 1.9329
O -2.1079 2.1969 -4.0788
C -2.7771 1.9564 -2.9640
N 1.2982 3.3801 1.0992
H -0.8253 -2.4696 0.2582
C 0.6154 3.2608 -0.0305
H 2.8850 -2.5641 -0.4444
C -0.2678 2.2103 -0.3160
H 2.6994 -2.0003 1.9647
C 0.3211 1.3044 1.8145
H 1.4631 -3.5879 -0.3316
N -4.0383 1.7151 -3.1628
C -0.4030 1.1781 0.6253
C -0.2473 -1.6016 0.6066
H 0.2417 0.5388 2.5704
S -1.4145 -0.2433 0.3340
H 0.7798 -1.4083 -1.2631
H 1.5452 -0.5620 0.0823
N -3.0972 2.0891 -5.0904
O 0.0145 -1.7373 1.9871
H 0.8840 -2.9416 3.3444
H -2.7849 1.7689 -0.8158
C 1.0321 -1.4816 -0.2054
H 2.6983 -3.7552 1.7938
C 1.9318 -2.6846 0.0694
SMILES: C(=N\c1cnccc1S[C@H]1CCCCO1)/c1nnno1